Reaction thermochemistry (calculated, isolated molecules, 298.15 K, machine-learned potential, ±3 kJ/mol)

reaction: reaction enthalpy (kJ/mol) | ΔG (kJ/mol)
- CN(C)c1nccc(C=O)n1 + methylamine, CN = CN=Cc1ccnc(N(C)C)n1 + water, O: -29.0 | -23.6
- CN(C)c1nccc(C=O)n1 + nitric acid, O[N+](=O)[O-] = CN(C)c1ncc([N+](=O)[O-])c(C=O)n1 + water, O: -93.0 | -88.2
- CN(C)c1nccc(C=O)n1 + hydrogen peroxide, OO = CN(C)c1nccc(C(=O)O)n1 + water, O: -368.3 | -361.4
- CN(C)c1nccc(C=O)n1 + chlorine, ClCl = CN(C)c1nc(Cl)cc(C=O)n1 + hydrogen chloride, Cl: -130.6 | -129.3